Geometry (calculated, gas phase, Å, at the energy minimum):

**CCc1cnn(C(=O)N[C@@H]2SCO[C@@]34NCCC[C@@H]3CC[C@H]24)c1, C16H24N4O2S**

Rotational constants (GHz): 0.429, 0.136, 0.121

47
CCc1cnn(C(=O)N[C@@H]2SCO[C@@]34NCCC[C@@H]3CC[C@H]24)c1 C16H24N4O2S
N -2.468 -1.281 0.173
H -0.661 0.262 -0.268
H -4.284 -1.949 1.036
C -0.206 3.153 -1.274
H 4.549 0.814 -1.927
H 4.942 2.197 0.159
C 0.594 2.131 1.323
H -1.457 1.992 1.995
C -3.468 -5.659 -0.306
H -1.583 -3.353 -2.010
S -1.492 3.248 0.004
N 1.361 0.929 -0.693
H -0.371 4.010 -1.922
H 3.966 0.014 -0.479
H 3.978 3.011 -1.061
H 1.156 1.381 3.289
H 1.095 0.147 2.050
C -2.098 -2.818 -1.228
H 0.659 3.140 1.736
H -4.377 -4.480 -1.861
H -4.096 -6.531 -0.483
H 2.888 3.436 0.999
C -4.149 -4.383 -0.798
C -2.283 -0.082 0.907
C 2.858 1.457 1.878
C 2.855 2.401 0.652
C 3.806 0.877 -1.132
H 3.392 1.916 2.707
C -3.508 -2.147 0.318
C 2.403 0.804 -1.717
C 1.370 1.186 2.240
H 2.256 1.612 -2.435
N -1.592 -1.682 -0.778
H 3.375 0.525 1.648
C 1.462 2.178 0.063
H -3.259 -5.595 0.761
C -0.886 1.885 1.074
H 2.240 -0.137 -2.242
H -5.104 -4.254 -0.286
H -2.520 -5.814 -0.821
H -0.329 2.229 -1.838
H 1.440 0.147 -0.052
O 1.114 3.256 -0.784
C 3.979 2.179 -0.354
N -1.160 0.573 0.556
C -3.310 -3.166 -0.578
O -3.078 0.241 1.762

**CCc1cnn(C(N)=O)n1, C5H8N4O**

Rotational constants (GHz): 3.393, 0.796, 0.683

18
CCc1cnn(C(N)=O)n1 C5H8N4O
H 0.750 -2.265 -0.551
H -2.039 -0.432 4.085
H -1.342 -1.589 2.969
C 0.671 -0.011 -0.466
N -0.230 -1.360 1.061
C -1.108 0.390 2.499
H 1.812 1.478 -1.421
H 2.129 -0.154 -1.991
N 0.116 0.781 0.443
H -0.425 1.446 -2.532
C 0.350 0.742 -2.828
N -0.407 -0.064 1.328
H -0.131 -0.196 -3.103
O -1.270 1.558 2.715
C 1.339 0.532 -1.683
N -1.518 -0.644 3.258
H 0.856 1.136 -3.708
C 0.450 -1.348 -0.075

**CCc1cnnc(B(O)O)c1C, C7H11BN2O2**

Rotational constants (GHz): 1.611, 0.658, 0.490

23
CCc1cnnc(B(O)O)c1C C7H11BN2O2
B -0.406 2.609 -1.258
C 0.425 -2.205 0.609
H 0.348 -1.782 2.731
H 2.854 -1.034 0.754
N 1.673 1.718 -0.450
C 0.390 1.380 -0.655
H 1.337 -2.799 0.673
C -0.116 0.102 -0.347
H -2.059 3.354 -1.900
H -2.198 0.343 0.086
O -1.733 2.523 -1.546
C -0.287 -2.219 1.962
H -0.203 -2.677 -0.147
O 0.270 3.760 -1.478
H -1.210 -1.642 1.925
H -1.855 0.032 -1.595
H 1.189 3.621 -1.208
C 0.789 -0.811 0.182
H -1.757 -1.289 -0.422
C 2.102 -0.366 0.352
H -0.533 -3.237 2.259
N 2.541 0.851 0.053
C -1.560 -0.233 -0.583